**Computed conformers (gas phase, atoms numbered as in the SMILES, hydrogens last, from a machine-learned potential, ±0.1 kcal/mol)**

**CC[C@@H]1C[C@@H]2CCNCC[C@@H]2N1**

conformer	shape	ΔE (kcal/mol)
1	C1-C2-C3-C4 178°	0.00
2	C1-C2-C3-C4 -63°	1.02
3	C1-C2-C3-C4 55°	1.10
4	C1-C2-C3-C4 179°	1.88
5	C1-C2-C3-C4 66°	2.11

**CC[C@@H]1C[C@H]2CCNCC[C@@H]2N1**

conformer	shape	ΔE (kcal/mol)
1	C1-C2-C3-C4 179°	0.00
2	C1-C2-C3-C4 61°	1.13
3	C1-C2-C3-C4 178°	1.19
4	C1-C2-C3-C4 -69°	1.79
5	C1-C2-C3-C4 -179°	2.29

**CC[C@@H]1C[C@H]2CCNCC[C@H]2N1**

conformer	shape	ΔE (kcal/mol)
1	C1-C2-C3-C4 174°	0.00
2	C1-C2-C3-C4 179°	0.30
3	C1-C2-C3-C4 176°	0.31
4	C1-C2-C3-C4 55°	1.48
5	C1-C2-C3-C4 56°	1.83

**CC(C)(CC(N)=O)Cc1ccccc1**

conformer	shape	ΔE (kcal/mol)
1	C1-C2-C4-C5 -171°; C2-C4-C5-N6 113°; C4-C5-N6-H23 0°; C1-C2-C8-C9 -59°; C2-C8-C9-C10 90°	0.00
2	C1-C2-C4-C5 176°; C2-C4-C5-N6 -169°; C4-C5-N6-H23 12°; C1-C2-C8-C9 -68°; C2-C8-C9-C10 85°	0.62
3	C1-C2-C4-C5 54°; C2-C4-C5-N6 -107°; C4-C5-N6-H23 175°; C1-C2-C8-C9 60°; C2-C8-C9-C10 93°	1.22
4	C1-C2-C4-C5 -65°; C2-C4-C5-N6 -106°; C4-C5-N6-H23 174°; C1-C2-C8-C9 60°; C2-C8-C9-C10 91°	1.80

**N#C/C=C/[C@@H]1C[C@@H]1C1CC1**

conformer	shape	ΔE (kcal/mol)
1	C3-C4-C5-C6 -13°; C6-C7-C8-C9 113°	0.00
2	C3-C4-C5-C6 -19°; C6-C7-C8-C9 -3°	0.15
3	C3-C4-C5-C6 114°; C6-C7-C8-C9 111°	1.12
4	C3-C4-C5-C6 -158°; C6-C7-C8-C9 -128°	1.97
5	C3-C4-C5-C6 -29°; C6-C7-C8-C9 -128°	2.65

**N#C/C=C/[C@@H]1C[C@H]1C1CC1**

conformer	shape	ΔE (kcal/mol)
1	C3-C4-C5-C6 -6°; C6-C7-C8-C9 -55°	0.00
2	C3-C4-C5-C6 -9°; C6-C7-C8-C9 124°	0.34
3	C3-C4-C5-C6 -7°; C6-C7-C8-C9 176°	0.40
4	C3-C4-C5-C6 82°; C6-C7-C8-C9 14°	0.44
5	C3-C4-C5-C6 82°; C6-C7-C8-C9 -109°	0.88